# Computed isomers (gas phase, 298.15 K)

## C10H11BN2O3 (±0.7 kcal/mol)

| isomer | relative enthalpy (kcal/mol) |
| --- | --- |
| N#Cc1ccc(CN(C=O)CB(O)O)cc1 | 0.0 |
| OCCOB(O)c1ccnc2cccnc12 | 5.5 |
| COc1ccc(-c2cc(B(O)O)n[nH]2)cc1 | 12.6 |

## C13H23ClO (±0.2 kcal/mol)

| isomer | relative enthalpy (kcal/mol) |
| --- | --- |
| C[C@H]([C@@H]1CCCO[C@H]1C)[C@@H]1CCC[C@@H]1Cl | 0.0 |
| C[C@@H]([C@@H]1CCC[C@H]1Cl)[C@@H]1CCCO[C@H]1C | 0.9 |
| C[C@@H]([C@@H]1CCC[C@H]1Cl)[C@@H]1CCCO[C@@H]1C | 2.5 |
| C[C@@H]([C@@H]1CCC[C@@H]1Cl)[C@@H]1CCCO[C@@H]1C | 3.1 |

## C5H6N6O5 (±0.3 kcal/mol)

| isomer | relative enthalpy (kcal/mol) |
| --- | --- |
| C[C@@H](O/N=C\OC(=O)c1nn[nH]n1)[N+](=O)[O-] | 0.0 |
| C[C@@H](O/N=C/OC(=O)c1nn[nH]n1)[N+](=O)[O-] | 1.3 |

## C11H15ClN2 (±0.2 kcal/mol)

| isomer | relative enthalpy (kcal/mol) |
| --- | --- |
| C[C@@H](CC[C@@H]1C[C@H]1Cl)c1cnccn1 | 0.0 |
| C[C@@H](CC[C@H]1C[C@@H]1Cl)c1cnccn1 | 0.1 |
| C[C@@H](CC[C@H]1C[C@H]1Cl)c1cnccn1 | 0.1 |
| C[C@@H](CC[C@@H]1C[C@@H]1Cl)c1cnccn1 | 0.2 |

## C11H18O3 (±0.2 kcal/mol)

| isomer | relative enthalpy (kcal/mol) |
| --- | --- |
| C[C@@H](C[C@H]1CO1)OC(=O)CC1CCC1 | 0.0 |
| C[C@@H](C[C@@H]1CO1)OC(=O)CC1CCC1 | 0.3 |

## C8H6F3NO2 (±0.6 kcal/mol)

| isomer | relative enthalpy (kcal/mol) |
| --- | --- |
| COC(=O)c1cccc(C(F)(F)F)n1 | 0.0 |
| C=Cc1oc(C(N)=O)cc1C(F)(F)F | 9.1 |